Calculated positions (Å), relaxed molecules. Atoms in no particular order

C1: at (-1.369, -2.146, -0.344)
H2: at (-0.954, -1.922, -1.318)
Br3: at (-0.028, 3.443, -1.074)
O4: at (-1.997, -1.033, 0.312)
C5: at (-0.756, -1.513, 0.820)
H6: at (-0.824, -1.999, 1.784)
N7: at (0.419, -0.729, 0.682)
C8: at (1.473, 1.272, 0.020)
C9: at (0.291, 0.446, 0.197)
H10: at (2.401, 3.080, -0.594)
C11: at (1.494, 2.509, -0.484)
H12: at (2.415, 0.835, 0.326)
H13: at (-1.886, -3.091, -0.241)
H14: at (-0.681, 0.847, -0.087)

Bonds of each atom but hydrogen, with their lengths:
C1: H2 1.082, O4 1.436, C5 1.460, H13 1.082
Br3: C11 1.881
O4: C1 1.436, C5 1.424
C5: C1 1.460, O4 1.424, H6 1.082, N7 1.419
N7: C5 1.419, C9 1.278
C8: C9 1.453, C11 1.336, H12 1.083
C9: N7 1.278, C8 1.453, H14 1.089
C11: Br3 1.881, C8 1.336, H10 1.077

Double bonds: N7=C9, C8=C11

SMILES: Br/C=C\C=N\[C@@H]1CO1

Atoms in the order of the SMILES: Br3, C11, C8, C9, N7, C5, C1, O4

C1: at (0.637, -1.128, -3.747)
C2: at (0.330, -1.152, -1.383)
H3: at (1.535, 1.749, 0.725)
H4: at (-0.568, 1.972, -0.379)
H5: at (0.449, 1.945, 2.824)
C6: at (-1.490, 0.334, 0.651)
H7: at (0.878, -2.882, -2.550)
N8: at (0.964, -1.838, -4.988)
H9: at (0.254, -0.685, 5.551)
H10: at (0.350, 0.730, -4.760)
S11: at (0.762, -0.347, 3.286)
C12: at (-0.006, 0.100, 4.845)
H13: at (-2.450, 0.529, 0.176)
H14: at (-1.085, 0.148, 4.726)
C15: at (0.337, 0.222, -3.808)
H16: at (0.328, -1.690, -0.444)
O17: at (0.057, -1.560, 2.796)
C18: at (0.154, 1.043, 2.285)
H19: at (-1.358, -0.744, 0.741)
H20: at (1.383, 0.003, 0.820)
C21: at (0.028, 0.884, -2.626)
C22: at (-0.318, 0.937, -0.131)
C23: at (0.019, 0.213, -1.404)
C24: at (0.827, 0.940, 0.898)
H25: at (-1.772, 1.978, 2.032)
O26: at (0.951, -1.196, -6.029)
H27: at (-1.891, 0.391, 2.791)
O28: at (1.229, -3.028, -4.908)
C29: at (0.640, -1.830, -2.551)
H30: at (-0.209, 1.939, -2.655)
H31: at (0.398, 1.053, 5.184)
C32: at (-1.362, 0.966, 2.032)

Bonds of each atom but hydrogen, with their lengths:
C1: N8 1.467, C15 1.384, C29 1.387
C2: H16 1.082, C23 1.400, C29 1.386
C6: H13 1.089, H19 1.090, C22 1.533, C32 1.524
N8: C1 1.467, O26 1.223, O28 1.222
S11: C12 1.794, O17 1.486, C18 1.818
C12: H9 1.087, S11 1.794, H14 1.087, H31 1.089
C15: C1 1.384, H10 1.079, C21 1.390
O17: S11 1.486
C18: H5 1.091, S11 1.818, C24 1.545, C32 1.539
C21: C15 1.390, C23 1.394, H30 1.082
C22: H4 1.093, C6 1.533, C23 1.503, C24 1.539
C23: C2 1.400, C21 1.394, C22 1.503
C24: H3 1.089, C18 1.545, H20 1.092, C22 1.539
O26: N8 1.223
O28: N8 1.222
C29: C1 1.387, C2 1.386, H7 1.079
C32: C6 1.524, C18 1.539, H25 1.092, H27 1.089

Double bonds: N8=O28, S11=O17
Aromatic bonds: C1:C15, C1:C29, C2:C23, C2:C29, C15:C21, C21:C23

SMILES: C[S@@](=O)[C@@H]1CC[C@H](c2ccc([N+](=O)[O-])cc2)C1

Atoms in the order of the SMILES: C12, S11, O17, C18, C32, C6, C22, C23, C21, C15, C1, N8, O28, O26, C29, C2, C24

H1: at (-1.319, 1.661, -3.690)
H2: at (-2.355, 0.985, -1.239)
H3: at (1.305, -2.160, 2.476)
H4: at (1.801, -0.596, 0.533)
H5: at (1.659, -0.556, 3.073)
C6: at (-0.244, -0.131, 0.504)
C7: at (-0.800, 1.235, -2.851)
C8: at (-0.343, -1.106, 3.179)
C9: at (-1.339, 0.883, -1.576)
H10: at (1.324, 1.003, -3.501)
C11: at (0.942, -1.132, 2.485)
N12: at (-1.373, -1.074, 3.704)
C13: at (0.518, 0.921, -2.797)
C14: at (0.869, -0.593, 1.083)
C15: at (-0.305, 0.382, -0.843)
H16: at (-1.181, -0.124, 1.046)
O17: at (0.841, 0.401, -1.583)

Bonds of each atom but hydrogen, with their lengths:
C6: C14 1.337, C15 1.443, H16 1.082
C7: H1 1.075, C9 1.428, C13 1.356
C8: C11 1.461, N12 1.157
C9: H2 1.075, C7 1.428, C15 1.363
C11: H3 1.090, H5 1.092, C8 1.461, C14 1.504
N12: C8 1.157
C13: C7 1.356, H10 1.073, O17 1.360
C14: H4 1.082, C6 1.337, C11 1.504
C15: C6 1.443, C9 1.363, O17 1.364
O17: C13 1.360, C15 1.364

Double bond: C6=C14
Triple bond: C8#N12
Aromatic bonds: C7:C9, C7:C13, C9:C15, C13:O17, C15:O17

SMILES: N#CC/C=C/c1ccco1

Atoms in the order of the SMILES: N12, C8, C11, C14, C6, C15, C9, C7, C13, O17

H1: at (1.038, -0.774, -2.319)
C2: at (0.130, -0.962, -0.366)
F3: at (2.091, -1.973, -1.130)
F4: at (0.212, -2.568, -2.062)
H5: at (-0.008, -1.639, 0.468)
H6: at (0.572, 2.188, 2.638)
H7: at (-2.150, 1.076, 0.468)
C8: at (-0.342, 0.280, -0.349)
H9: at (-1.169, 0.142, 1.622)
O10: at (0.690, 1.846, 1.745)
H11: at (-0.172, 0.943, -1.191)
C12: at (-1.132, 0.843, 0.786)
C13: at (0.878, -1.505, -1.529)
O14: at (-0.640, 2.101, 1.214)

Bonds of each atom but hydrogen, with their lengths:
C2: H5 1.083, C8 1.329, C13 1.486
F3: C13 1.360
F4: C13 1.363
C8: C2 1.329, H11 1.085, C12 1.493
O10: H6 0.964, O14 1.455
C12: H7 1.092, C8 1.493, H9 1.092, O14 1.417
C13: H1 1.088, C2 1.486, F3 1.360, F4 1.363
O14: O10 1.455, C12 1.417

Double bond: C2=C8

SMILES: OOC/C=C/C(F)F

Atoms in the order of the SMILES: O10, O14, C12, C8, C2, C13, F3, F4

C1: at (1.815, 2.319, 0.189)
F2: at (-0.701, -6.728, 1.247)
H3: at (-1.071, 3.443, -1.164)
H4: at (-1.828, -2.521, -0.196)
H5: at (-2.113, 0.575, -1.243)
C6: at (-1.169, -3.346, 1.620)
H7: at (-0.227, 1.622, 1.843)
C8: at (-0.008, 3.330, -0.997)
C9: at (2.260, 3.921, -1.555)
H10: at (0.398, -0.265, 0.323)
H11: at (0.373, -1.083, -1.940)
H12: at (3.781, 2.938, -0.399)
C13: at (-0.527, 1.631, 0.794)
C14: at (-0.576, -0.583, -2.083)
H15: at (0.528, 4.737, -2.524)
H16: at (-1.524, 2.069, 0.743)
C17: at (-0.503, -5.552, 1.804)
H18: at (-1.026, -0.634, -3.063)
H19: at (2.178, 1.644, 0.955)
C20: at (-0.595, 0.184, 0.290)
S21: at (-1.651, -0.723, 1.479)
C22: at (0.441, 2.452, -0.014)
C23: at (-1.160, 0.082, -1.086)
F24: at (-0.827, -5.630, 3.096)
C25: at (0.894, 4.061, -1.764)
O26: at (-1.255, -4.647, 1.145)
H27: at (2.963, 4.489, -2.147)
F28: at (0.796, -5.261, 1.746)
C29: at (-1.533, -2.342, 0.830)
C30: at (2.720, 3.047, -0.573)
H31: at (-0.853, -3.232, 2.646)

Bonds of each atom but hydrogen, with their lengths:
C1: H19 1.084, C22 1.395, C30 1.389
F2: C17 1.316
C6: O26 1.388, C29 1.328, H31 1.080
C8: H3 1.082, C22 1.392, C25 1.391
C9: C25 1.389, H27 1.080, C30 1.393
C13: H7 1.091, H16 1.090, C20 1.534, C22 1.505
C14: H11 1.082, H18 1.080, C23 1.333
C17: F2 1.316, F24 1.334, O26 1.349, F28 1.332
C20: H10 1.090, C13 1.534, S21 1.831, C23 1.491
S21: C20 1.831, C29 1.748
C22: C1 1.395, C8 1.392, C13 1.505
C23: H5 1.084, C14 1.333, C20 1.491
F24: C17 1.334
C25: C8 1.391, C9 1.389, H15 1.081
O26: C6 1.388, C17 1.349
F28: C17 1.332
C29: H4 1.082, C6 1.328, S21 1.748
C30: C1 1.389, C9 1.393, H12 1.081

Double bonds: C6=C29, C14=C23
Aromatic bonds: C1:C22, C1:C30, C8:C22, C8:C25, C9:C25, C9:C30

SMILES: C=C[C@@H](Cc1ccccc1)S/C=C/OC(F)(F)F

Atoms in the order of the SMILES: C14, C23, C20, C13, C22, C1, C30, C9, C25, C8, S21, C29, C6, O26, C17, F2, F24, F28

C1: at (0.961, 1.609, -1.046)
H2: at (3.121, -2.523, -1.058)
H3: at (-1.237, -1.760, 0.835)
C4: at (-1.831, -1.524, -0.050)
O5: at (-0.845, 0.629, -2.249)
H6: at (0.932, 2.480, -0.391)
C7: at (1.895, 0.575, -0.474)
C8: at (3.386, -0.237, 1.221)
H9: at (-1.623, 1.913, 0.293)
H10: at (-4.105, -0.654, 1.218)
N11: at (3.590, -1.399, 0.598)
H12: at (-0.558, 0.678, 0.924)
H13: at (-2.720, -0.135, 2.175)
C14: at (2.949, -1.577, -0.561)
H15: at (1.608, -0.844, -2.072)
C16: at (2.103, -0.636, -1.132)
C17: at (-1.236, 0.906, 0.096)
H18: at (1.287, 1.915, -2.039)
H19: at (-2.645, -2.245, -0.108)
H20: at (-1.202, -1.654, -0.930)
H21: at (-3.695, 1.060, 1.315)
C22: at (-2.375, -0.103, 0.039)
C23: at (2.556, 0.767, 0.734)
H24: at (2.436, 1.687, 1.291)
H25: at (-2.954, 0.103, -0.863)
C26: at (-3.278, 0.054, 1.256)
H27: at (3.910, -0.101, 2.158)
C28: at (-0.430, 1.011, -1.178)

Bonds of each atom but hydrogen, with their lengths:
C1: H6 1.090, C7 1.506, H18 1.089, C28 1.520
C4: H3 1.092, H19 1.089, H20 1.089, C22 1.524
O5: C28 1.210
C7: C1 1.506, C16 1.394, C23 1.390
C8: N11 1.334, C23 1.391, H27 1.082
N11: C8 1.334, C14 1.336
C14: H2 1.082, N11 1.336, C16 1.388
C16: C7 1.394, C14 1.388, H15 1.083
C17: H9 1.097, H12 1.094, C22 1.523, C28 1.511
C22: C4 1.524, C17 1.523, H25 1.091, C26 1.524
C23: C7 1.390, C8 1.391, H24 1.082
C26: H10 1.089, H13 1.092, H21 1.091, C22 1.524
C28: C1 1.520, O5 1.210, C17 1.511

Double bond: O5=C28
Aromatic bonds: C7:C16, C7:C23, C8:N11, C8:C23, N11:C14, C14:C16

SMILES: CC(C)CC(=O)Cc1ccncc1

Atoms in the order of the SMILES: C26, C22, C4, C17, C28, O5, C1, C7, C23, C8, N11, C14, C16